## Vibrations of NS(=O)(=O)[C@@H]1CS[C@@H]2C[C@@H](C(=O)Oc3cnc([N+](=O)[O-])o3)[C@@H]12, C10H11N3O7S2, calculated (isolated molecules, harmonic)

Frequencies (harmonic, cm-1): 10, 27, 37, 44, 57, 64, 66, 101, 117, 126, 173, 196, 200, 215, 228, 267, 286, 310, 330, 358, 379, 394, 414, 456, 480, 506, 538, 560, 572, 589, 632, 642, 670, 690, 708, 720, 759, 761, 772, 838, 844, 847, 860, 893, 906, 930, 967, 990, 992, 1013, 1024, 1060, 1084, 1088, 1109, 1145, 1148, 1159, 1171, 1185, 1196, 1220, 1243, 1249, 1256, 1269, 1272, 1306, 1319, 1355, 1359, 1396, 1407, 1416, 1437, 1488, 1494, 1583, 1592, 1615, 1628, 1823, 3049, 3076, 3088, 3090, 3114, 3132, 3153, 3160, 3331, 3537, 3651
Zero-point energy: 610.2 kJ/mol
Entropy at 298.15 K (vibrations below 60 cm^-1 counted as 60): 624.6 J/(mol K)
Rotational constants (GHz): 0.541, 0.098, 0.090